Bond strengths (computed, isolated molecules, 298.15 K, from a machine-learned potential, ±2 kJ/mol):

C=C(C)C1OC1S

bond: radicals formed | bond dissociation enthalpy (kJ/mol)
C-H: [CH]=C(C)C1OC1S + hydrogen atom ([H]) | 471.9
C-C: C=[C]C + SC1[CH]O1 | 441.4
C-C: C=[C]C1OC1S + methyl radical ([CH3]) | 422.6
C-H: C=C(C)C1O[C]1S + hydrogen atom ([H]) | 422.4
C-H: C=C(C)[C]1OC1S + hydrogen atom ([H]) | 396.1
C-H: [CH2]C(=C)C1OC1S + hydrogen atom ([H]) | 372.6
S-H: C=C(C)C1OC1[S] + hydrogen atom ([H]) | 359.9
C-S: C=C(C)C1[CH]O1 + sulfanyl radical ([SH]) | 339.5

C=Cc1cnccc1CO

C-C: vinyl radical ([CH]=C) + OCc1[c]cncc1 | 483.0
C-H: C=Cc1cnc[c]c1CO + hydrogen atom ([H]) | 472.4
C-H: [CH]=Cc1cnccc1CO + hydrogen atom ([H]) | 464.8
C-H: C=Cc1cn[c]cc1CO + hydrogen atom ([H]) | 449.9
C-H: C=Cc1[c]nccc1CO + hydrogen atom ([H]) | 445.5
O-H: C=Cc1cnccc1C[O] + hydrogen atom ([H]) | 440.6
C-H: C=[C]c1cnccc1CO + hydrogen atom ([H]) | 425.6
C-C: C=Cc1[c]ccnc1 + [CH2]O | 407.6
C-H: C=Cc1cnccc1[CH]O + hydrogen atom ([H]) | 346.5
C-O: [CH2]c1ccncc1C=C + hydroxyl radical ([OH]) | 342.2

CSc1ccccc1C(C)C

C-H: CSc1c[c]ccc1C(C)C + hydrogen atom ([H]) | 471.9
C-H: CSc1cc[c]cc1C(C)C + hydrogen atom ([H]) | 470.8
C-H: CSc1ccc[c]c1C(C)C + hydrogen atom ([H]) | 466.3
C-H: CSc1[c]cccc1C(C)C + hydrogen atom ([H]) | 463.3
C-H: [CH2]C(C)c1ccccc1SC + hydrogen atom ([H]) | 425.1
C-C: CSc1[c]cccc1 + isopropyl radical (C[CH]C) | 413.7
C-H: [CH2]Sc1ccccc1C(C)C + hydrogen atom ([H]) | 393.7
C-H: CSc1ccccc1[C](C)C + hydrogen atom ([H]) | 379.0
C-S: C[S] + CC(C)c1[c]cccc1 | 352.7
C-C: C[CH]c1ccccc1SC + methyl radical ([CH3]) | 317.2
C-S: methyl radical ([CH3]) + CC(C)c1ccccc1[S] | 276.1

COC(=O)CC(C(C)=O)C(=O)O

O-H: COC(=O)CC(C(C)=O)C([O])=O + hydrogen atom ([H]) | 462.1
C-O: COC(=O)CC([C]=O)C(C)=O + hydroxyl radical ([OH]) | 458.6
C-O: methoxy radical (C[O]) + CC(=O)C(C[C]=O)C(=O)O | 426.3
C-H: [CH2]OC(=O)CC(C(C)=O)C(=O)O + hydrogen atom ([H]) | 421.7
C-H: [CH2]C(=O)C(CC(=O)OC)C(=O)O + hydrogen atom ([H]) | 405.9
C-H: COC(=O)[CH]C(C(C)=O)C(=O)O + hydrogen atom ([H]) | 404.9
C-C: CO[C]=O + [CH2]C(C(C)=O)C(=O)O | 400.7
C-H: COC(=O)C[C](C(C)=O)C(=O)O + hydrogen atom ([H]) | 383.8
C-O: methyl radical ([CH3]) + CC(=O)C(CC([O])=O)C(=O)O | 374.4
C-C: COC(=O)CC([C]=O)C(=O)O + methyl radical ([CH3]) | 364.5
C-C: COC(=O)C[CH]C(C)=O + O=[C]O | 351.1
C-C: [CH2]C(=O)OC + CC(=O)[CH]C(=O)O | 327.1
C-C: COC(=O)C[CH]C(=O)O + acetyl radical (C[C]=O) | 322.6